# Computed geometry (isolated molecules, Å, at the energy minimum)

21
C7H11NOS
N -1.1256 -1.2122 0.9718
C -0.1593 0.8088 0.6042
H -2.9825 -1.3655 2.9342
O -0.5930 -1.1513 -0.3247
H 2.5330 -0.5496 -1.3481
C 1.0919 1.7297 -1.9583
C 0.6036 0.2924 -1.8438
H 1.3897 -1.7279 -1.9977
H -0.1678 0.1184 -2.5986
C 1.7404 -0.7019 -2.0811
S -1.3322 0.3695 3.1257
H 2.1612 -0.5577 -3.0752
H 0.1792 1.8138 0.7749
H -1.4507 -1.9877 3.5808
C -0.8596 -0.0453 1.5051
C -2.1525 -1.1599 3.6025
H 1.8644 1.9318 -1.2158
C -0.0283 0.0551 -0.5141
H 0.2807 2.4412 -1.8127
H 1.5224 1.8992 -2.9436
H -2.5149 -1.0008 4.6146

Structure: CSc1cc(C(C)C)on1

39
C16H16FN3O2S
N -1.2027 -0.6357 -3.5166
H 0.5602 3.9149 -0.9461
H -0.7148 -4.5086 1.2879
H -1.4664 -1.4079 -2.9197
C 1.6838 -2.1837 4.1605
H 1.1282 1.3826 -1.2441
H -0.8160 5.0247 -1.0331
C 2.1518 -0.9902 4.6358
N 0.4011 -3.4581 2.6359
C 0.2403 -0.6412 -3.7193
F 2.2223 1.3487 4.4738
H -1.4965 -2.5130 0.0351
H -2.5166 1.0500 -3.5435
H 2.8171 -0.9296 5.4840
H -0.9933 3.4626 -0.1997
S -1.0911 3.2812 -2.5977
H -2.5862 1.3730 -1.0642
H 0.6219 1.1542 2.4749
H 0.4684 0.0261 -4.5516
O -0.9804 1.1859 0.9656
C 0.7322 1.1719 -2.2389
C -0.4467 -1.1350 1.2827
C -1.7090 0.5977 -2.9822
C 1.7485 0.1911 3.9914
H 1.2565 1.8217 -2.9424
H 1.9617 -3.1240 4.6129
C -0.7429 1.5628 -2.3050
C -1.7648 0.8224 -1.4966
H 0.8483 -0.8177 -1.7998
O -1.3294 -0.2687 -0.7099
H 0.5330 -1.6506 -4.0000
C 0.9098 0.2153 2.9167
C -0.3962 -3.5209 1.5961
N 1.0362 -0.2102 -2.5867
C 0.8125 -2.2262 3.0441
C -0.9339 0.0609 0.5373
C -0.8406 -2.3900 0.8828
C -0.5217 3.9778 -1.0330
C 0.4154 -1.0143 2.4124

Structure: CS[C@]12CNCN[C@H]1[C@H]2OC(=O)c1ccnc2ccc(F)cc12

39
C16H16FN3O2S
H -2.9739 2.7514 -4.4478
F 1.6128 -5.3618 1.1953
C 0.8545 -3.1646 1.3903
C -0.3848 1.8683 -1.7359
C 0.0361 -0.8161 1.7464
C 1.3355 -4.3016 1.9692
C -1.3051 0.7963 -1.2163
N 0.5326 -1.1476 4.4985
C 0.7838 -2.1577 3.6201
H -0.6080 1.1354 2.3126
H 3.0648 1.9045 -0.3783
H 2.1046 0.5485 -1.0030
S 0.8259 2.5701 -0.6380
N -2.7705 2.5149 -2.4050
C -0.0152 1.8495 -3.2142
N -1.1529 1.7903 -4.1204
H -1.5354 0.8540 -4.1641
H -3.4897 1.8075 -2.4608
C 1.2905 -3.3654 4.1602
H 1.4468 -3.4089 5.2277
H -0.1379 0.7662 4.7292
C 0.5646 -2.0517 2.2191
C 2.2929 1.6150 -1.0878
C -2.1724 2.7396 -3.7129
H 0.6512 1.0123 -3.4199
H -1.6322 0.0289 -1.9063
H 0.5294 2.7729 -3.4255
O 0.4006 -1.0863 -0.6102
H -1.6987 3.7224 -3.7087
H -1.9556 2.7207 -0.4336
C -0.1963 -0.5621 0.2979
H 2.6290 1.8623 -2.0916
C -1.8277 2.1889 -1.3701
C -0.2199 0.1864 2.6494
O -1.1641 0.3540 0.1115
C 1.5660 -4.4316 3.3489
C 0.0521 -0.0260 4.0160
H 1.9523 -5.3630 3.7350
H 0.7141 -3.1156 0.3232

Structure: CS[C@]12CNCN[C@H]1[C@@H]2OC(=O)c1ccnc2ccc(F)cc12